Electron affinities of radicals (calculated, gas phase, 298.15 K, ±1.8 kJ/mol):

radical: anion | electron affinity (kJ/mol)
[O-][N+]#C[C]1CCC1: [O-][N+]#C[C-]1CCC1 | 131